Bond strengths, calculated (isolated molecules, 298.15 K, machine-learned potential, ±0.02 eV)

**C#CCC(=C)C=CC=C**

bond  radicals formed           bond dissociation enthalpy (eV)
C-C   [C]#C + [CH2]C(=C)C=CC=C  4.917
C-C   C#C[CH2] + C=[C]C=CC=C    3.256
C-C   C#CC[C]=C + [CH]=CC=C     5.048
C-C   [CH]=CC(=C)CC#C + [CH]=C  5.050
C-H   [C]#CCC(=C)C=CC=C + [H]   5.787
C-H   C#C[CH]C(=C)C=CC=C + [H]  3.539
C-H   [CH]=C(C=CC=C)CC#C + [H]  4.900
C-H   C#CCC(=C)[C]=CC=C + [H]   4.563
C-H   C#CCC(=C)C=[C]C=C + [H]   4.439
C-H   C#CCC(=C)C=C[C]=C + [H]   4.220
C-H   [CH]=CC=CC(=C)CC#C + [H]  4.849

**CC(C)c1cc(CN)nc(N(C)C)c1**

bond  radicals formed                      bond dissociation enthalpy (eV)
C-C   [CH3] + C[CH]c1cc(CN)nc(N(C)C)c1     3.367
C-C   C[CH]C + CN(C)c1c[c]cc(CN)n1         4.364
C-C   CC(C)c1c[c]nc(N(C)C)c1 + [CH2]N      3.991
C-N   [CH2]c1cc(C(C)C)cc(N(C)C)n1 + [NH2]  3.262
C-N   CC(C)c1c[c]nc(CN)c1 + C[N]C          4.157
C-N   C[N]c1cc(C(C)C)cc(CN)n1 + [CH3]      3.205
C-H   [CH2]C(C)c1cc(CN)nc(N(C)C)c1 + [H]   4.410
C-H   C[C](C)c1cc(CN)nc(N(C)C)c1 + [H]     3.797
C-H   CC(C)c1[c]c(CN)nc(N(C)C)c1 + [H]     4.927
C-H   CC(C)c1cc([CH]N)nc(N(C)C)c1 + [H]    3.370
N-H   CC(C)c1cc(C[NH])nc(N(C)C)c1 + [H]    4.333
C-H   [CH2]N(C)c1cc(C(C)C)cc(CN)n1 + [H]   3.932
C-H   CC(C)c1[c]c(N(C)C)nc(CN)c1 + [H]     4.822

**[N-]=[N+]=NC1CCCC1C(N)=O**

bond  radicals formed                    bond dissociation enthalpy (eV)
C-N   [N]=[N+]=[N-] + NC(=O)C1[CH]CCC1   3.103
C-C   [N-]=[N+]=NC1[CH]CCC1 + N[C]=O     3.673
C-N   [N-]=[N+]=NC1CCCC1[C]=O + [NH2]    4.325
C-H   [N-]=[N+]=N[C]1CCCC1C(N)=O + [H]   3.803
C-H   [N-]=[N+]=NC1[CH]CCC1C(N)=O + [H]  4.213
C-H   [N-]=[N+]=NC1C[CH]CC1C(N)=O + [H]  4.215
C-H   [N-]=[N+]=NC1CC[CH]C1C(N)=O + [H]  4.259
C-H   [N-]=[N+]=NC1CCC[C]1C(N)=O + [H]   3.937
N-H   [N-]=[N+]=NC1CCCC1C([NH])=O + [H]  4.893

**N#CCC1C=CCCC1C(=O)O**

bond  radicals formed                bond dissociation enthalpy (eV)
C-C   [C]#N + [CH2]C1C=CCCC1C(=O)O   5.320
C-C   [CH2]C#N + O=C(O)C1[CH]C=CCC1  2.980
C-C   N#CCC1[CH]CCC=C1 + O=[C]O      4.003
C-O   N#CCC1C=CCCC1[C]=O + [OH]      4.760
C-H   N#C[CH]C1C=CCCC1C(=O)O + [H]   4.070
C-H   N#CC[C]1C=CCCC1C(=O)O + [H]    3.662
C-H   N#CCC1[C]=CCCC1C(=O)O + [H]    4.786
C-H   N#CCC1C=[C]CCC1C(=O)O + [H]    4.776
C-H   N#CCC1C=C[CH]CC1C(=O)O + [H]   3.683
C-H   N#CCC1C=CC[CH]C1C(=O)O + [H]   4.325
C-H   N#CCC1C=CCC[C]1C(=O)O + [H]    3.989
O-H   N#CCC1C=CCCC1C([O])=O + [H]    4.788

**CC(=O)NCC(=O)CO**

bond  radicals formed            bond dissociation enthalpy (eV)
C-C   [CH3] + O=[C]NCC(=O)CO     3.882
C-N   C[C]=O + [NH]CC(=O)CO      4.216
C-N   CC([NH])=O + [CH2]C(=O)CO  3.901
C-C   [CH2]NC(C)=O + O=[C]CO     3.487
C-C   CC(=O)NC[C]=O + [CH2]O     3.641
C-O   [CH2]C(=O)CNC(C)=O + [OH]  3.848
C-H   [CH2]C(=O)NCC(=O)CO + [H]  4.331
N-H   CC(=O)[N]CC(=O)CO + [H]    4.719
C-H   CC(=O)N[CH]C(=O)CO + [H]   3.498
C-H   CC(=O)NCC(=O)[CH]O + [H]   3.497
O-H   CC(=O)NCC(=O)C[O] + [H]    4.689

**Fc1nn[nH]n1**

bond  radicals formed     bond dissociation enthalpy (eV)
C-F   [F] + [c]1nn[nH]n1  5.717
N-H   FC1=N[N]N=N1 + [H]  4.761